Relaxed molecules: calculated positions (Å); atoms in the order of the SMILES, hydrogens last

atom  x (Å)   y (Å)   z (Å)
C1    1.616   -1.616  -2.161
N2    1.873   -0.945  -0.895
C3    0.890   -0.544  -0.200
C4    -0.566  -0.681  -0.514
S5    -1.190  0.897   -1.204
C6    -2.911  0.591   -0.797
O7    -1.059  0.759   -2.674
N8    1.230   0.124   0.991
C9    0.420   0.747   1.903
C10   1.160   1.341   3.075
O11   -0.793  0.808   1.810
H12   1.171   -2.600  -2.000
H13   2.565   -1.761  -2.668
H14   0.958   -1.034  -2.808
H15   -0.728  -1.406  -1.308
H16   -1.138  -0.925  0.375
H17   -3.016  0.602   0.286
H18   -3.482  1.400   -1.245
H19   -3.212  -0.363  -1.226
H20   2.226   0.171   1.130
H21   1.208   0.599   3.872
H22   0.602   2.198   3.437
H23   2.175   1.640   2.820

Bonds of each atom but hydrogen, with their lengths:
C1: N2 1.456, H12 1.092, H13 1.086, H14 1.091
N2: C1 1.456, C3 1.269
C3: N2 1.269, C4 1.496, N8 1.407
C4: C3 1.496, S5 1.832, H15 1.087, H16 1.085
S5: C4 1.832, C6 1.795, O7 1.482
C6: S5 1.795, H17 1.088, H18 1.087, H19 1.088
O7: S5 1.482
N8: C3 1.407, C9 1.370, H20 1.007
C9: N8 1.370, C10 1.508, O11 1.218
C10: C9 1.508, H21 1.090, H22 1.085, H23 1.088
O11: C9 1.218

Double bonds: N2=C3, S5=O7, C9=O11

SMILES: C/N=C(\C[S@](C)=O)NC(C)=O


atom  x (Å)   y (Å)   z (Å)
C1    1.740   2.583   -0.335
C2    0.431   1.885   -0.675
C3    -0.719  2.486   0.126
C4    0.532   0.389   -0.412
O5    1.650   -0.122  -1.120
C6    -0.717  -0.337  -0.849
C7    -1.066  -1.584  -0.487
C8    -0.273  -2.431  0.425
O9    0.937   -2.280  0.574
Si10  -1.107  -3.810  1.468
H11   2.561   2.186   -0.924
H12   1.659   3.654   -0.520
H13   1.979   2.442   0.721
H14   0.230   2.012   -1.744
H15   -0.530  2.378   1.195
H16   -0.817  3.549   -0.089
H17   -1.675  2.012   -0.094
H18   0.677   0.234   0.664
H19   1.783   -1.011  -0.769
H20   -1.378  0.194   -1.527
H21   -1.998  -2.003  -0.843
H22   -2.481  -4.070  0.999
H23   -0.282  -5.023  1.352
H24   -1.138  -3.336  2.862

Bonds of each atom but hydrogen, with their lengths:
C1: C2 1.522, H11 1.086, H12 1.090, H13 1.092
C2: C1 1.522, C3 1.525, C4 1.522, H14 1.095
C3: C2 1.525, H15 1.091, H16 1.089, H17 1.090
C4: C2 1.522, O5 1.419, C6 1.509, H18 1.097
O5: C4 1.419, H19 0.965
C6: C4 1.509, C7 1.345, H20 1.086
C7: C6 1.345, C8 1.476, H21 1.082
C8: C7 1.476, O9 1.228, Si10 1.920
O9: C8 1.228
Si10: C8 1.920, H22 1.475, H23 1.472, H24 1.473

Double bonds: C6=C7, C8=O9

SMILES: CC(C)[C@H](O)/C=C\C(=O)[SiH3]